## Electron affinities of radicals, calculated (isolated molecules, 298.15 K, ±2 kJ/mol)

radical: anion; electron affinity (kJ/mol)
- [CH2]C(=O)C1CC(O)C(=O)O1: [CH2-]C(=O)C1CC(O)C(=O)O1; 251
- CC(=O)[C]1CC(O)C(=O)O1: CC(=O)[C-]1CC(O)C(=O)O1; 196
- CC(=O)C1C[C](O)C(=O)O1: CC(=O)C1C[C-](O)C(=O)O1; 161
- CC(=O)C1CC([O])C(=O)O1: CC(=O)C1CC([O-])C(=O)O1; 294
- O=C([CH]F)c1cccc(Cc2ccccc2)c1: O=C([CH-]F)c1cccc(Cc2ccccc2)c1; 202
- [C]#CN1CCN=N1: [C-]#CN1CCN=N1; 258
- CO[SiH2][CH]C(C)=O: CO[SiH2][CH-]C(C)=O; 240
- [CH2]C(=O)C[SiH2]OC: [CH2-]C(=O)C[SiH2]OC; 196
- C=CC(CCc1ncn(C=O)n1)C1(NC)CCCC1N([O])CO: C=CC(CCc1ncn(C=O)n1)C1(NC)CCCC1N([O-])CO; 139